Computed conformers (isolated molecules, atoms numbered as in the SMILES, hydrogens last, ±0.4 kJ/mol)

CO[C@H]1CS[C@H]([Si](C)(C)C)[C@H](O)C[C@H]1N(C)C:

conformer: shape, ΔE (kJ/mol)
1: C1-O2-C3-C4 80°; S5-C6-Si7-C8 -46°; C6-C11-O12-H35 -44°; C13-C14-N15-C16 55°, 0.0
2: C1-O2-C3-C4 81°; S5-C6-Si7-C8 -47°; C6-C11-O12-H35 -45°; C13-C14-N15-C16 -162°, 1.5
3: C1-O2-C3-C4 131°; S5-C6-Si7-C8 -45°; C6-C11-O12-H35 -48°; C13-C14-N15-C16 -82°, 2.9
4: C1-O2-C3-C4 164°; S5-C6-Si7-C8 -53°; C6-C11-O12-H35 -36°; C13-C14-N15-C16 -65°, 20.5

CO[C@H]1CS[C@H]([Si](C)(C)C)[C@@H](O)C[C@H]1N(C)C:

1: C1-O2-C3-C4 81°; S5-C6-Si7-C8 168°; C6-C11-O12-H35 73°; C13-C14-N15-C16 55°, 0.0
2: C1-O2-C3-C4 70°; S5-C6-Si7-C8 -90°; C6-C11-O12-H35 177°; C13-C14-N15-C16 -170°, 0.2
3: C1-O2-C3-C4 59°; S5-C6-Si7-C8 64°; C6-C11-O12-H35 81°; C13-C14-N15-C16 -57°; hydrogen bond O12-H···N15 2.06 Å, 1.8
4: C1-O2-C3-C4 82°; S5-C6-Si7-C8 47°; C6-C11-O12-H35 114°; C13-C14-N15-C16 171°; hydrogen bond O12-H···N15 1.76 Å, 6.1

CO[C@H]1CS[C@H]([Si](C)(C)C)[C@@H](O)C[C@@H]1N(C)C:

1: C1-O2-C3-C4 166°; S5-C6-Si7-C8 66°; C6-C11-O12-H35 44°; C13-C14-N15-C16 77°, 0.0
2: C1-O2-C3-C4 81°; S5-C6-Si7-C8 -83°; C6-C11-O12-H35 -174°; C13-C14-N15-C16 -176°, 0.8
3: C1-O2-C3-C4 153°; S5-C6-Si7-C8 -48°; C6-C11-O12-H35 61°; C13-C14-N15-C16 156°; hydrogen bond O12-H···O2 1.93 Å, 3.5
4: C1-O2-C3-C4 66°; S5-C6-Si7-C8 -78°; C6-C11-O12-H35 175°; C13-C14-N15-C16 173°, 4.2
5: C1-O2-C3-C4 82°; S5-C6-Si7-C8 36°; C6-C11-O12-H35 170°; C13-C14-N15-C16 -76°, 5.3

CO[C@H]1CS[C@]2(C)CCCC[C@]12NC(=O)c1cnns1:

1: C1-O2-C3-C4 86°; C11-C12-N13-C14 -70°; C12-N13-C14-O15 9°; N13-C14-C16-C17 173°; S5 on C6 axial; C7 on C6 equatorial; N13 on C12 axial; C3 on C12 equatorial, 0.0
2: C1-O2-C3-C4 154°; C11-C12-N13-C14 -48°; C12-N13-C14-O15 13°; N13-C14-C16-C17 -8°; S5 on C6 equatorial; C7 on C6 axial; N13 on C12 equatorial; C3 on C12 axial, 7.2
3: C1-O2-C3-C4 70°; C11-C12-N13-C14 45°; C12-N13-C14-O15 11°; N13-C14-C16-C17 178°; S5 on C6 equatorial; C7 on C6 axial; N13 on C12 equatorial; C3 on C12 axial, 7.7
4: C1-O2-C3-C4 80°; C11-C12-N13-C14 66°; C12-N13-C14-O15 -6°; N13-C14-C16-C17 -164°; S5 on C6 axial; C7 on C6 equatorial; N13 on C12 axial; C3 on C12 equatorial; hydrogen bond N13-H···O2 1.99 Å, 8.2
5: C1-O2-C3-C4 83°; C11-C12-N13-C14 -65°; C12-N13-C14-O15 10°; N13-C14-C16-C17 -9°, 17.1

CO[C@H]1CS[C@]2(C)CCCC[C@@]12NC(=O)c1cnns1:

1: C1-O2-C3-C4 82°; C11-C12-N13-C14 59°; C12-N13-C14-O15 -6°; N13-C14-C16-C17 5°; S5 on C6 equatorial; C7 on C6 axial; N13 on C12 axial; C3 on C12 equatorial, 0.0
2: C1-O2-C3-C4 82°; C11-C12-N13-C14 59°; C12-N13-C14-O15 -5°; N13-C14-C16-C17 -170°; S5 on C6 equatorial; C7 on C6 axial; N13 on C12 axial; C3 on C12 equatorial, 0.3
3: C1-O2-C3-C4 141°; C11-C12-N13-C14 61°; C12-N13-C14-O15 -7°; N13-C14-C16-C17 12°; S5 on C6 equatorial; C7 on C6 axial; N13 on C12 axial; C3 on C12 equatorial, 0.6

CO[C@H]1CS[C@@]2(C)CCCC[C@]12NC(=O)c1cnns1:

1: C1-O2-C3-C4 158°; C11-C12-N13-C14 -49°; C12-N13-C14-O15 16°; N13-C14-C16-C17 14°; S5 on C6 equatorial; C7 on C6 axial; N13 on C12 axial; C3 on C12 equatorial, 0.0
2: C1-O2-C3-C4 156°; C11-C12-N13-C14 -48°; C12-N13-C14-O15 11°; N13-C14-C16-C17 166°; S5 on C6 equatorial; C7 on C6 axial; N13 on C12 axial; C3 on C12 equatorial, 1.0
3: C1-O2-C3-C4 73°; C11-C12-N13-C14 -42°; C12-N13-C14-O15 13°; N13-C14-C16-C17 -4°; S5 on C6 equatorial; C7 on C6 axial; N13 on C12 axial; C3 on C12 equatorial, 4.3
4: C1-O2-C3-C4 72°; C11-C12-N13-C14 -41°; C12-N13-C14-O15 11°; N13-C14-C16-C17 172°; S5 on C6 equatorial; C7 on C6 axial; N13 on C12 axial; C3 on C12 equatorial, 5.4
5: C1-O2-C3-C4 -65°; C11-C12-N13-C14 -28°; C12-N13-C14-O15 -4°; N13-C14-C16-C17 171°; S5 on C6 equatorial; C7 on C6 axial; N13 on C12 axial; C3 on C12 equatorial, 22.2